Calculated conformers (gas phase, atoms numbered as in the SMILES, hydrogens last, from a machine-learned potential, ±0.4 kJ/mol)

CCO[C@@H]1CCCC[C@@]1(F)CN

conformer,shape,relative energy (kJ/mol)
1,C1-C2-O3-C4 173°; C2-O3-C4-C5 -144°; C8-C9-C11-N12 -180°; C9-C11-N12-H29 -179°; O3 on C4 axial; F10 on C9 equatorial; C11 on C9 axial,0.0
2,C1-C2-O3-C4 -178°; C2-O3-C4-C5 -77°; C8-C9-C11-N12 -59°; C9-C11-N12-H29 61°; O3 on C4 equatorial; F10 on C9 axial; C11 on C9 equatorial,1.3
3,C1-C2-O3-C4 -84°; C2-O3-C4-C5 -89°; C8-C9-C11-N12 61°; C9-C11-N12-H29 159°; O3 on C4 equatorial; F10 on C9 axial; C11 on C9 equatorial,2.9
4,C1-C2-O3-C4 -176°; C2-O3-C4-C5 -84°; C8-C9-C11-N12 -179°; C9-C11-N12-H29 180°; O3 on C4 axial; F10 on C9 equatorial; C11 on C9 axial,2.9
5,C1-C2-O3-C4 73°; C2-O3-C4-C5 -118°; C8-C9-C11-N12 62°; C9-C11-N12-H29 164°; O3 on C4 equatorial; F10 on C9 axial; C11 on C9 equatorial,4.4

O=C[C@@H](NC1CCSCC1)c1[nH]ccc1/C=C\[C@@H]1CCCCO1

conformer,shape,relative energy (kJ/mol)
1,O1-C2-C3-N4 -105°; C2-C3-N4-C5 -178°; C3-N4-C5-C6 -177°; C2-C3-C11-N12 -64°; C14-C15-C16-C17 131°; N4 on C5 equatorial; C17 on C18 equatorial,0.0
2,O1-C2-C3-N4 -16°; C2-C3-N4-C5 157°; C3-N4-C5-C6 -167°; C2-C3-C11-N12 113°; C14-C15-C16-C17 43°,9.9
3,O1-C2-C3-N4 -3°; C2-C3-N4-C5 -69°; C3-N4-C5-C6 -86°; C2-C3-C11-N12 152°; C14-C15-C16-C17 -35°; N4 on C5 equatorial; C17 on C18 equatorial,10.8
4,O1-C2-C3-N4 -111°; C2-C3-N4-C5 62°; C3-N4-C5-C6 84°; C2-C3-C11-N12 -17°; C14-C15-C16-C17 -34°; hydrogen bond N12-H···O1 2.07 Å,14.6
5,O1-C2-C3-N4 -104°; C2-C3-N4-C5 76°; C3-N4-C5-C6 -144°; C2-C3-C11-N12 -44°; C14-C15-C16-C17 -139°; hydrogen bond N4-H···O23 2.01 Å; hydrogen bond N12-H···O1 2.24 Å,14.7

Cc1cc(S(=O)(=O)CC(N)=O)oc1N(O)CS(N)(=O)=O

conformer,shape,relative energy (kJ/mol)
1,C3-C4-S5-O6 8°; C4-S5-C8-C9 -47°; S5-C8-C9-N10 -61°; C8-C9-N10-H27 174°; O12-C13-N14-O15 -126°; hydrogen bond N10-H···O6 2.23 Å; hydrogen bond O15-H···O19 2.24 Å; hydrogen bond N18-H···O11 2.25 Å,0.0
2,C3-C4-S5-O6 145°; C4-S5-C8-C9 -52°; S5-C8-C9-N10 -65°; C8-C9-N10-H27 166°; O12-C13-N14-O15 161°; hydrogen bond N10-H···O6 2.19 Å; hydrogen bond O15-H···O19 2.17 Å,3.0
3,C3-C4-S5-O6 132°; C4-S5-C8-C9 50°; S5-C8-C9-N10 68°; C8-C9-N10-H27 -172°; O12-C13-N14-O15 100°; hydrogen bond N10-H···O7 2.26 Å; hydrogen bond O15-H···O19 1.94 Å,10.5
4,C3-C4-S5-O6 -148°; C4-S5-C8-C9 59°; S5-C8-C9-N10 64°; C8-C9-N10-H27 -21°; O12-C13-N14-O15 8°; hydrogen bond N10-H···O6 2.14 Å; hydrogen bond O15-H···O11 1.97 Å,15.5
5,C3-C4-S5-O6 6°; C4-S5-C8-C9 -59°; S5-C8-C9-N10 -63°; C8-C9-N10-H27 175°; O12-C13-N14-O15 -148°; hydrogen bond N10-H···O7 2.15 Å,21.0

CC(=O)O/N=C/c1ccccc1

conformer,shape,relative energy (kJ/mol)
1,C1-C2-O4-N5 1°; C2-O4-N5-C6 180°; N5-C6-C7-C8 -180°,0.0
2,C1-C2-O4-N5 180°; C2-O4-N5-C6 -179°; N5-C6-C7-C8 0°,0.0